# Vibrations of CC(=O)n1cc2c(Cl)cccc2c1Cl, C10H7Cl2NO (calculated, gas phase, harmonic)

Harmonic vibrations (cm^-1): 27, 66, 103, 131, 175, 210, 240, 248, 265, 286, 337, 382, 416, 501, 526, 545, 574, 575, 610, 615, 673, 723, 733, 775, 790, 863, 897, 970, 977, 998, 1041, 1065, 1072, 1131, 1173, 1213, 1235, 1332, 1344, 1389, 1404, 1412, 1448, 1473, 1489, 1493, 1571, 1582, 1678, 1796, 3069, 3149, 3178, 3192, 3207, 3215, 3307
Zero-point energy: 92.8 kcal/mol
Entropy at 298.15 K (vibrations below 60 cm^-1 counted as 60): 460.9 J/(mol K)
Rotational constants (GHz): 0.867, 0.403, 0.276